Computed bonds broken and formed (gas phase, 298.15 K, bond dissociation enthalpies in kJ/mol, ±2 kJ/mol)

C#CCOC(=O)C(O)CN + chlorine (ClCl) -> C#CCOC(=O)C(O)CCl + NCl; broken C-N in C#CCOC(=O)C(O)CN 371.6, Cl-Cl in chlorine (ClCl) 242.0; formed C-Cl in C#CCOC(=O)C(O)CCl 355.9, N-Cl in NCl 256.4; ΔH 613.6 - 612.3 = 1.3 kJ/mol